# Dissociation curves (calculated, gas phase, molecules kept rigid in the shapes that they have in contact, zero with the same shapes far apart, ±0.1 kcal/mol)

## O=C(F)CCF and c1ccccc1, C···C

| distance (Å) | interaction energy (kcal/mol) |
| --- | --- |
| 2.88 | -2.5 |
| 3.08 | -4.9 |
| 3.28 | -5.4 |
| 3.48 | -5.1 |
| 3.68 | -4.5 |
| 3.98 | -3.5 |
| 4.28 | -2.6 |
| 4.78 | -1.6 |
| 5.28 | -1.0 |
| 6.28 | -0.5 |
| 7.28 | -0.2 |
| 9.28 | -0.1 |

## Br and c1ccccc1, Br···C

| distance (Å) | interaction energy (kcal/mol) |
| --- | --- |
| 3.59 | -2.3 |
| 3.79 | -3.5 |
| 3.99 | -3.8 |
| 4.19 | -3.6 |
| 4.39 | -3.3 |
| 4.69 | -2.6 |
| 4.99 | -2.0 |
| 5.49 | -1.3 |
| 5.99 | -0.8 |
| 6.99 | -0.4 |
| 7.99 | -0.2 |
| 9.99 | -0.1 |

## BrCC[C@@H]1CO1 and Clc1ccccc1, Br···C

| distance (Å) | interaction energy (kcal/mol) |
| --- | --- |
| 3.49 | -3.3 |
| 3.69 | -4.7 |
| 3.89 | -5.1 |
| 4.09 | -4.9 |
| 4.29 | -4.4 |
| 4.59 | -3.6 |
| 4.89 | -2.8 |
| 5.39 | -1.8 |
| 5.89 | -1.2 |
| 6.89 | -0.5 |
| 7.89 | -0.2 |
| 9.89 | 0.0 |

## [OH-] and c1ccncc1, O···H

| distance (Å) | interaction energy (kcal/mol) |
| --- | --- |
| 1.31 | -11.8 |
| 1.51 | -18.8 |
| 1.71 | -20.3 |
| 1.91 | -19.5 |
| 2.11 | -17.7 |
| 2.41 | -14.7 |
| 2.71 | -12.1 |
| 3.21 | -8.9 |
| 3.71 | -6.7 |
| 4.71 | -4.2 |
| 5.71 | -2.8 |
| 7.71 | -1.5 |

## FC(F)CCBr and C=O, C···O

| distance (Å) | interaction energy (kcal/mol) |
| --- | --- |
| 2.81 | -2.0 |
| 3.01 | -3.7 |
| 3.21 | -4.1 |
| 3.41 | -3.9 |
| 3.61 | -3.4 |
| 3.91 | -2.7 |
| 4.21 | -2.1 |
| 4.71 | -1.4 |
| 5.21 | -1.0 |
| 6.21 | -0.5 |
| 7.21 | -0.3 |
| 9.21 | -0.1 |

## N[C@@H](O)S and CCl, H···Cl

| distance (Å) | interaction energy (kcal/mol) |
| --- | --- |
| 2.19 | -2.2 |
| 2.39 | -4.4 |
| 2.59 | -4.9 |
| 2.79 | -4.6 |
| 2.99 | -4.1 |
| 3.29 | -3.1 |
| 3.59 | -2.4 |
| 4.09 | -1.4 |
| 4.59 | -0.9 |
| 5.59 | -0.4 |
| 6.59 | -0.2 |
| 8.59 | -0.1 |